Conformers, calculated (gas phase, atoms numbered as in the SMILES, hydrogens last, ±0.4 kJ/mol)

FC(F)(F)O[C@H]1CCCC[C@H]2C[C@H](C(F)(F)F)OC[C@H]2C1

{"conformer": "1", "shape": "F1-C2-O5-C6 179°; C2-O5-C6-C7 123°; C12-C13-C14-F15 -180°; C10 on C11 axial; C14 on C13 equatorial; C21 on C20 equatorial", "delta_e_kj_per_mol": 0.0}
{"conformer": "2", "shape": "F1-C2-O5-C6 157°; C2-O5-C6-C7 64°; C12-C13-C14-F15 60°; C10 on C11 axial; C14 on C13 equatorial; C21 on C20 equatorial", "delta_e_kj_per_mol": 4.9}
{"conformer": "3", "shape": "F1-C2-O5-C6 56°; C2-O5-C6-C7 138°; C12-C13-C14-F15 61°; C10 on C11 axial; C14 on C13 equatorial; C21 on C20 equatorial", "delta_e_kj_per_mol": 5.2}
{"conformer": "4", "shape": "F1-C2-O5-C6 -157°; C2-O5-C6-C7 166°; C12-C13-C14-F15 61°; C10 on C11 axial; C14 on C13 equatorial; C21 on C20 equatorial", "delta_e_kj_per_mol": 5.4}
{"conformer": "5", "shape": "F1-C2-O5-C6 -63°; C2-O5-C6-C7 133°; C12-C13-C14-F15 180°; C10 on C11 axial; C14 on C13 equatorial; C21 on C20 equatorial", "delta_e_kj_per_mol": 8.7}

FC(F)(F)O[C@H]1CCCC[C@H]2C[C@H](C(F)(F)F)OC[C@@H]2C1

{"conformer": "1", "shape": "F1-C2-O5-C6 58°; C2-O5-C6-C7 126°; C12-C13-C14-F15 62°; C10 on C11 equatorial; C14 on C13 axial; C21 on C20 equatorial", "delta_e_kj_per_mol": 0.0}
{"conformer": "2", "shape": "F1-C2-O5-C6 -60°; C2-O5-C6-C7 113°; C12-C13-C14-F15 62°; C10 on C11 equatorial; C14 on C13 axial; C21 on C20 equatorial", "delta_e_kj_per_mol": 0.3}
{"conformer": "3", "shape": "F1-C2-O5-C6 177°; C2-O5-C6-C7 132°; C12-C13-C14-F15 61°; C10 on C11 equatorial; C14 on C13 axial; C21 on C20 equatorial", "delta_e_kj_per_mol": 7.8}

FC(F)(F)O[C@H]1CCCC[C@H]2C[C@@H](C(F)(F)F)OC[C@@H]2C1

{"conformer": "1", "shape": "F1-C2-O5-C6 -59°; C2-O5-C6-C7 110°; C12-C13-C14-F15 -179°; C10 on C11 equatorial; C14 on C13 equatorial; C21 on C20 equatorial", "delta_e_kj_per_mol": 0.0}
{"conformer": "2", "shape": "F1-C2-O5-C6 157°; C2-O5-C6-C7 65°; C12-C13-C14-F15 -179°; C10 on C11 equatorial; C14 on C13 equatorial; C21 on C20 equatorial", "delta_e_kj_per_mol": 5.2}
{"conformer": "3", "shape": "F1-C2-O5-C6 -155°; C2-O5-C6-C7 167°; C12-C13-C14-F15 -60°; C10 on C11 equatorial; C14 on C13 equatorial; C21 on C20 equatorial", "delta_e_kj_per_mol": 5.8}
{"conformer": "4", "shape": "F1-C2-O5-C6 -178°; C2-O5-C6-C7 101°; C12-C13-C14-F15 60°; C10 on C11 equatorial; C14 on C13 equatorial; C21 on C20 equatorial", "delta_e_kj_per_mol": 6.5}
{"conformer": "5", "shape": "F1-C2-O5-C6 -62°; C2-O5-C6-C7 136°; C12-C13-C14-F15 -61°; C10 on C11 equatorial; C14 on C13 equatorial; C21 on C20 equatorial", "delta_e_kj_per_mol": 7.2}

FC(F)(F)O[C@H]1CCCC[C@@H]2C[C@H](C(F)(F)F)OC[C@H]2C1

{"conformer": "1", "shape": "F1-C2-O5-C6 176°; C2-O5-C6-C7 144°; C12-C13-C14-F15 -60°; C10 on C11 equatorial; C14 on C13 equatorial; C21 on C20 equatorial", "delta_e_kj_per_mol": 0.0}
{"conformer": "2", "shape": "F1-C2-O5-C6 -64°; C2-O5-C6-C7 133°; C12-C13-C14-F15 60°; C10 on C11 equatorial; C14 on C13 equatorial; C21 on C20 equatorial", "delta_e_kj_per_mol": 1.1}
{"conformer": "3", "shape": "F1-C2-O5-C6 63°; C2-O5-C6-C7 104°; C12-C13-C14-F15 179°; C10 on C11 equatorial; C14 on C13 equatorial; C21 on C20 equatorial", "delta_e_kj_per_mol": 1.8}